# Calculated geometry (gas phase, Å, at the energy minimum)

## COC(=O)[C@@H]1CCS[C@@H]1OC(F)(F)F, C7H9F3O3S

23
COC(=O)[C@@H]1CCS[C@@H]1OC(F)(F)F
C -1.5184 -2.2613 -1.8194
O -0.8464 -1.7192 -0.6751
C -1.2941 -0.5191 -0.2837
O -2.2175 0.0585 -0.7922
C -0.4864 -0.0064 0.8855
C -0.8679 1.3990 1.3218
C 0.1592 1.8032 2.3714
S 1.7476 1.0575 1.8557
C 1.0035 0.0407 0.5663
O 1.1218 0.6345 -0.7458
C 2.1883 0.2467 -1.4593
F 2.2145 0.9446 -2.5788
F 3.3402 0.4342 -0.8107
F 2.1407 -1.0535 -1.7785
H -2.5666 -2.4350 -1.5923
H -1.0115 -3.1931 -2.0398
H -1.4415 -1.5729 -2.6564
H -0.6115 -0.7080 1.7141
H -0.8180 2.0616 0.4593
H -1.8814 1.4353 1.7157
H 0.2815 2.8806 2.4367
H -0.0993 1.4153 3.3547
H 1.4634 -0.9432 0.5508

Rotational constants (GHz): 0.659, 0.621, 0.375

## NCN(C(=O)c1ncncc1C(=O)O)c1c[nH]nn1, C9H9N7O3

28
NCN(C(=O)c1ncncc1C(=O)O)c1c[nH]nn1
N -0.1729 1.9739 2.0253
C 0.5081 1.5574 0.8398
N -0.3403 0.9481 -0.2091
C -0.4528 -0.3905 -0.3886
O -1.1244 -0.9180 -1.2597
C 0.2450 -1.2851 0.6061
N -0.2239 -1.2396 1.8556
C 0.2427 -2.1605 2.6998
N 1.1199 -3.1258 2.4310
C 1.5930 -3.1442 1.1866
C 1.1962 -2.2267 0.2198
C 1.8199 -2.3044 -1.1256
O 2.2910 -3.3093 -1.5874
O 1.8504 -1.1131 -1.7447
C -1.1112 1.8122 -0.9878
C -1.9592 1.5719 -2.0442
N -2.4026 2.8121 -2.3542
N -1.8858 3.7516 -1.5643
N -1.0941 3.1451 -0.7223
H -0.8101 2.7300 1.8172
H -0.6860 1.2009 2.4276
H 0.9912 2.4167 0.3853
H 1.2701 0.8246 1.0869
H -0.1379 -2.1196 3.7111
H 2.3185 -3.9070 0.9360
H 2.2540 -1.2598 -2.6098
H -2.2537 0.6774 -2.5531
H -3.0455 3.0815 -3.0771

Rotational constants (GHz): 0.723, 0.258, 0.214

## C#CCC(=O)Nc1cccc(C(N)=O)c1, C11H10N2O2

25
C#CCC(=O)Nc1cccc(C(N)=O)c1
C -4.4570 -1.7539 0.5037
C -3.8577 -1.3870 -0.4757
C -3.0862 -0.9313 -1.6256
C -1.6767 -0.4148 -1.3326
O -1.0022 0.0243 -2.2442
N -1.2852 -0.5018 -0.0356
C -0.0610 -0.0981 0.5269
C 0.0427 -0.1181 1.9184
C 1.2313 0.2460 2.5344
C 2.3235 0.6408 1.7731
C 2.2165 0.6699 0.3864
C 3.4228 1.1071 -0.3894
N 3.2119 1.4447 -1.6905
O 4.5293 1.1415 0.1170
C 1.0311 0.2944 -0.2442
H -5.0080 -2.0833 1.3498
H -2.9722 -1.7392 -2.3483
H -3.6074 -0.1240 -2.1387
H -1.9744 -0.8628 0.6055
H -0.8081 -0.4229 2.5146
H 1.3017 0.2221 3.6124
H 3.2607 0.9241 2.2282
H 2.2908 1.6244 -2.0410
H 3.9955 1.8254 -2.1885
H 0.9386 0.2726 -1.3162

Rotational constants (GHz): 1.297, 0.311, 0.252

## C=CCC(F)(F)[C@@](N)(CP(C)C)c1nnc(Cl)s1, C10H15ClF2N3PS

33
C=CCC(F)(F)[C@@](N)(CP(C)C)c1nnc(Cl)s1
C 0.7035 -2.6252 -2.8249
C 0.3804 -2.7826 -1.5427
C 1.3471 -2.5791 -0.4172
C 0.8522 -1.7281 0.7343
F -0.3725 -2.1908 1.1449
F 1.6989 -1.9425 1.7891
C 0.7663 -0.2010 0.5390
N 2.0637 0.2330 0.0597
C -0.3081 0.1645 -0.4950
P -0.4313 1.9771 -0.8789
C -1.6596 2.5543 0.3582
C -1.5534 1.8041 -2.3220
C 0.4072 0.4443 1.8731
N 1.0642 1.4768 2.3144
N 0.5483 1.9984 3.4743
C -0.4909 1.3329 3.8615
Cl -1.3638 1.7195 5.2712
S -0.9363 0.0005 2.8683
H -0.0084 -2.8301 -3.6110
H 1.6891 -2.2877 -3.1174
H -0.6134 -3.1222 -1.2761
H 2.2773 -2.1457 -0.7759
H 1.5709 -3.5461 0.0397
H 2.0049 1.2117 -0.1987
H 2.7383 0.1825 0.8139
H -1.2800 -0.2269 -0.1851
H -0.0388 -0.3133 -1.4364
H -1.1895 2.6988 1.3296
H -2.4989 1.8635 0.4561
H -2.0372 3.5224 0.0286
H -1.0174 1.3434 -3.1506
H -2.4311 1.2004 -2.0844
H -1.8816 2.7931 -2.6394

Rotational constants (GHz): 0.459, 0.235, 0.183

## C1CC[C@@H]2CCCCNC[C@@H]2CC1, C12H23N

36
C1CC[C@@H]2CCCCNC[C@@H]2CC1
C -3.2507 0.9804 0.7170
C -2.9195 0.2701 -0.5953
C -1.9122 -0.8692 -0.4219
C -0.4238 -0.5097 -0.5470
C 0.3992 -1.6970 -0.0108
C 1.7151 -2.0628 -0.7216
C 2.9935 -1.3730 -0.2386
C 3.2899 -0.0285 -0.8970
N 2.0892 0.7768 -1.0399
C 1.4000 1.0867 0.2056
C -0.1035 0.8557 0.0899
C -0.7787 1.1029 1.4448
C -2.1258 1.8132 1.3225
H -4.1183 1.6276 0.5702
H -3.5558 0.2169 1.4395
H -3.8481 -0.1450 -0.9915
H -2.5648 0.9871 -1.3411
H -2.1162 -1.6547 -1.1531
H -2.0857 -1.3271 0.5579
H -0.1905 -0.4117 -1.6092
H -0.2446 -2.5765 -0.0899
H 0.5833 -1.5730 1.0627
H 1.8595 -3.1360 -0.5805
H 1.5966 -1.9052 -1.7967
H 3.8503 -2.0205 -0.4348
H 2.9505 -1.2667 0.8479
H 4.0858 0.4743 -0.3274
H 3.6771 -0.2061 -1.9021
H 2.2899 1.6184 -1.5575
H 1.7930 0.4530 1.0025
H 1.5791 2.1184 0.5280
H -0.4810 1.6167 -0.6022
H -0.1212 1.7307 2.0532
H -0.8901 0.1632 1.9945
H -2.4457 2.1603 2.3076
H -1.9759 2.7104 0.7140

Rotational constants (GHz): 1.536, 0.504, 0.432

## C1CC[C@@H]2CCCCNC[C@H]2CC1, C12H23N

36
C1CC[C@@H]2CCCCNC[C@H]2CC1
C 3.1538 0.5792 -1.1783
C 2.1905 -0.4721 -1.7228
C 1.4951 -1.2552 -0.6048
C 0.1486 -0.6973 -0.1139
C -0.9696 -1.2187 -1.0224
C -2.4223 -1.0404 -0.5654
C -2.6831 -1.3896 0.9067
C -2.6782 -0.2144 1.8804
N -1.3975 0.4696 2.0139
C -1.0540 1.3250 0.8779
C 0.1494 0.8299 0.0499
C 1.4719 1.3639 0.6297
C 2.4967 1.7411 -0.4420
H 3.7584 0.9831 -1.9936
H 3.8487 0.0747 -0.5001
H 2.7596 -1.1664 -2.3436
H 1.4532 -0.0072 -2.3837
H 1.3228 -2.2829 -0.9308
H 2.1890 -1.3267 0.2360
H -0.0140 -1.1084 0.8849
H -0.8541 -0.7892 -2.0231
H -0.8053 -2.2940 -1.1362
H -3.0300 -1.6962 -1.1917
H -2.7817 -0.0319 -0.7730
H -1.9668 -2.1427 1.2436
H -3.6727 -1.8446 0.9888
H -3.4717 0.4835 1.5686
H -2.9501 -0.5898 2.8681
H -1.4100 1.0156 2.8609
H -1.9257 1.4406 0.2304
H -0.8189 2.3274 1.2413
H 0.0355 1.2827 -0.9431
H 1.2578 2.2672 1.2055
H 1.8974 0.6489 1.3385
H 3.2831 2.3482 0.0127
H 1.9946 2.3870 -1.1691

Rotational constants (GHz): 1.440, 0.546, 0.440